**Effects of one substituent, calculated (gas phase, 298.15 K, machine-learned potential, ±2 kJ/mol)**

**Bond dissociation enthalpy**

substituent: molecule, product, bond dissociation enthalpy (kJ/mol)
isopropenyl: C=C(C)C1=CCCC1SC, C=C(C)C1=[C]CCC1SC + [H], 474
cyclobutyl: CSC1CCC=C1C1CCC1, CSC1CC[C]=C1C1CCC1 + [H], 475
methoxy: COC1=CCCC1SC, COC1=[C]CCC1SC + [H], 480
phenoxy: CSC1CCC=C1Oc1ccccc1, CSC1CC[C]=C1Oc1ccccc1 + [H], 484
nitro: CSC1CCC=C1[N+](=O)[O-], CSC1CC[C]=C1[N+](=O)[O-] + [H], 487

substituent: molecule, product, bond dissociation enthalpy (kJ/mol)
aminomethyl: NCCC(N)CC=O, NCC[CH]CC=O + [NH2], 358
isopropyl: CC(C)CC(N)CC=O, CC(C)C[CH]CC=O + [NH2], 361
acetoxy: CC(=O)OCC(N)CC=O, CC(=O)OC[CH]CC=O + [NH2], 363
formyl: NC(CC=O)CC=O, [NH2] + O=CC[CH]CC=O, 363
dimethylamino: CN(C)CC(N)CC=O, CN(C)C[CH]CC=O + [NH2], 367

**Proton affinity**

substituent: molecule, product, proton affinity (kJ/mol)
fluoro: CC(=O)Oc1cnc(F)cn1, CC(=O)Oc1c[nH+]c(F)cn1, 842
bromo: CC(=O)Oc1cnc(Br)cn1, CC(=O)Oc1c[nH+]c(Br)cn1, 868
carboxy: CC(=O)Oc1cnc(C(=O)O)cn1, CC(=O)Oc1c[nH+]c(C(=O)O)cn1, 881
cyclopropyl: CC(=O)Oc1cnc(C2CC2)cn1, CC(=O)Oc1c[nH+]c(C2CC2)cn1, 907
phenyl: CC(=O)Oc1cnc(-c2ccccc2)cn1, CC(=O)Oc1c[nH+]c(-c2ccccc2)cn1, 916